## Electron affinities of radicals, computed (isolated molecules, 298.15 K, ±0.5 kcal/mol)

radical: anion, electron affinity (kcal/mol)
[CH2]C(=O)NC=NCN(C)C: [CH2-]C(=O)NC=NCN(C)C, 50.5
CC(=O)[N]C=NCN(C)C: CC(=O)[N-]C=NCN(C)C, 75.2
[CH2]C(=O)OCN=CC1CC1: [CH2-]C(=O)OCN=CC1CC1, 47.1